# Enthalpies of homolysis, computed (isolated molecules, 298.15 K, from a machine-learned potential, ±2 kJ/mol)

## CC(=O)Oc1ccco1

| bond | radicals formed | enthalpy of homolysis (kJ/mol) |
| --- | --- | --- |
| C-O | C[C]=O + [O]c1ccco1 | 232 |
| C-C | [CH3] + O=[C]Oc1ccco1 | 399 |
| C-H | [CH2]C(=O)Oc1ccco1 + [H] | 410 |
| C-O | CC([O])=O + [c]1ccco1 | 444 |
| C-H | CC(=O)Oc1c[c]co1 + [H] | 501 |
| C-H | CC(=O)Oc1cc[c]o1 + [H] | 505 |
| C-H | CC(=O)Oc1[c]cco1 + [H] | 507 |

## CC(=O)c1ccc(F)o1

| bond | radicals formed | enthalpy of homolysis (kJ/mol) |
| --- | --- | --- |
| C-C | [CH3] + O=[C]c1ccc(F)o1 | 362 |
| C-H | [CH2]C(=O)c1ccc(F)o1 + [H] | 403 |
| C-C | C[C]=O + Fc1cc[c]o1 | 452 |
| C-H | CC(=O)c1[c]cc(F)o1 + [H] | 506 |
| C-H | CC(=O)c1c[c]c(F)o1 + [H] | 511 |
| C-F | CC(=O)c1cc[c]o1 + [F] | 546 |

## CC(=O)c1ccc(N)o1

| bond | radicals formed | enthalpy of homolysis (kJ/mol) |
| --- | --- | --- |
| N-H | CC(=O)c1ccc([NH])o1 + [H] | 331 |
| C-C | [CH3] + Nc1ccc([C]=O)o1 | 356 |
| C-H | [CH2]C(=O)c1ccc(N)o1 + [H] | 403 |
| C-C | C[C]=O + Nc1cc[c]o1 | 456 |
| C-N | CC(=O)c1cc[c]o1 + [NH2] | 470 |
| C-H | CC(=O)c1[c]cc(N)o1 + [H] | 501 |
| C-H | CC(=O)c1c[c]c(N)o1 + [H] | 505 |

## CC(=O)c1ccco1

| bond | radicals formed | enthalpy of homolysis (kJ/mol) |
| --- | --- | --- |
| C-C | [CH3] + O=[C]c1ccco1 | 363 |
| C-H | [CH2]C(=O)c1ccco1 + [H] | 402 |
| C-C | C[C]=O + [c]1ccco1 | 446 |
| C-H | CC(=O)c1cc[c]o1 + [H] | 500 |
| C-H | CC(=O)c1c[c]co1 + [H] | 503 |
| C-H | CC(=O)c1[c]cco1 + [H] | 506 |

## CC(C)(C)c1ccco1

| bond | radicals formed | enthalpy of homolysis (kJ/mol) |
| --- | --- | --- |
| C-C | [CH3] + C[C](C)c1ccco1 | 307 |
| C-H | [CH2]C(C)(C)c1ccco1 + [H] | 430 |
| C-C | C[C](C)C + [c]1ccco1 | 458 |
| C-H | CC(C)(C)c1cc[c]o1 + [H] | 500 |
| C-H | CC(C)(C)c1[c]cco1 + [H] | 501 |
| C-H | CC(C)(C)c1c[c]co1 + [H] | 501 |

## CC(C)c1ccc(N)o1

| bond | radicals formed | enthalpy of homolysis (kJ/mol) |
| --- | --- | --- |
| C-C | [CH3] + C[CH]c1ccc(N)o1 | 302 |
| N-H | CC(C)c1ccc([NH])o1 + [H] | 321 |
| C-H | C[C](C)c1ccc(N)o1 + [H] | 340 |
| C-H | [CH2]C(C)c1ccc(N)o1 + [H] | 428 |
| C-N | CC(C)c1cc[c]o1 + [NH2] | 461 |
| C-C | C[CH]C + Nc1cc[c]o1 | 463 |
| C-H | CC(C)c1[c]cc(N)o1 + [H] | 498 |
| C-H | CC(C)c1c[c]c(N)o1 + [H] | 502 |